**Conformers, calculated (gas phase, atoms numbered as in the SMILES, hydrogens last, ±0.004 eV)**

COc1ccc(B(O)O)cn1:

conformer	shape	relative energy (eV)
1	C1-O2-C3-C4 -180°; C5-C6-B7-O8 1°; C6-B7-O8-H17 -179°; C6-B7-O9-H18 -180°	0.000
2	C1-O2-C3-C4 0°; C5-C6-B7-O8 180°; C6-B7-O8-H17 180°; C6-B7-O9-H18 180°	0.180

CC(=O)N(Br)C(=O)O:

conformer	shape	relative energy (eV)
1	C1-C2-N4-Br5 0°; C2-N4-C6-O7 179°; N4-C6-O8-H12 0°; hydrogen bond O8-H···O3 1.61 Å	0.000
2	C1-C2-N4-Br5 180°; C2-N4-C6-O7 0°; N4-C6-O8-H12 -180°	0.141
3	C1-C2-N4-Br5 180°; C2-N4-C6-O7 0°; N4-C6-O8-H12 0°	0.237
4	C1-C2-N4-Br5 180°; C2-N4-C6-O7 180°; N4-C6-O8-H12 180°	0.239
5	C1-C2-N4-Br5 -17°; C2-N4-C6-O7 165°; N4-C6-O8-H12 -179°	0.333

C[P@@](CCCO)n1nc(N(O)CN)cc1CN:

conformer	shape	relative energy (eV)
1	C1-P2-C3-C4 165°; P2-C3-C4-C5 87°; C3-C4-C5-O6 -61°; C4-C5-O6-H27 178°; C1-P2-N7-N8 -50°; hydrogen bond N17-H···O6 2.22 Å	0.000
2	C1-P2-C3-C4 -180°; P2-C3-C4-C5 -72°; C3-C4-C5-O6 -175°; C4-C5-O6-H27 -179°; C1-P2-N7-N8 -64°	0.000
3	C1-P2-C3-C4 -71°; P2-C3-C4-C5 -175°; C3-C4-C5-O6 -61°; C4-C5-O6-H27 -179°; C1-P2-N7-N8 -50°; hydrogen bond O11-H···N13 2.18 Å	0.013
4	C1-P2-C3-C4 61°; P2-C3-C4-C5 -174°; C3-C4-C5-O6 -174°; C4-C5-O6-H27 -55°; C1-P2-N7-N8 -34°; hydrogen bond O11-H···N8 1.95 Å	0.164
5	C1-P2-C3-C4 49°; P2-C3-C4-C5 -175°; C3-C4-C5-O6 -64°; C4-C5-O6-H27 69°; C1-P2-N7-N8 -37°	0.178

C=CCC#COC(C)=O:

conformer	shape	relative energy (eV)
1	C1-C2-C3-C4 0°; C5-O6-C7-C8 -180°	0.000
2	C1-C2-C3-C4 0°; C5-O6-C7-C8 -180°	0.035
3	C1-C2-C3-C4 123°; C5-O6-C7-C8 180°	0.056
4	C1-C2-C3-C4 123°; C5-O6-C7-C8 180°	0.057
5	C1-C2-C3-C4 124°; C5-O6-C7-C8 180°	0.061

C=CCCN(C)/C=C/[C@@H]1CO1:

conformer	shape	relative energy (eV)
1	C1-C2-C3-C4 -113°; C2-C3-C4-N5 -176°; C3-C4-N5-C6 -68°; C4-N5-C7-C8 -150°; C7-C8-C9-C10 67°	0.000
2	C1-C2-C3-C4 115°; C2-C3-C4-N5 176°; C3-C4-N5-C6 68°; C4-N5-C7-C8 153°; C7-C8-C9-C10 75°	0.011
3	C1-C2-C3-C4 114°; C2-C3-C4-N5 61°; C3-C4-N5-C6 63°; C4-N5-C7-C8 156°; C7-C8-C9-C10 72°	0.016
4	C1-C2-C3-C4 121°; C2-C3-C4-N5 -65°; C3-C4-N5-C6 83°; C4-N5-C7-C8 158°; C7-C8-C9-C10 75°	0.036
5	C1-C2-C3-C4 114°; C2-C3-C4-N5 173°; C3-C4-N5-C6 72°; C4-N5-C7-C8 -9°; C7-C8-C9-C10 66°	0.041

c1cnnc(C[C@@]23CCN[C@@H]2CCS3)c1:

conformer	shape	relative energy (eV)
1	N4-C5-C6-C7 89°; C5-C6-C7-C8 -170°	0.000
2	N4-C5-C6-C7 -92°; C5-C6-C7-C8 60°	0.034
3	N4-C5-C6-C7 -82°; C5-C6-C7-C8 -50°	0.063
4	N4-C5-C6-C7 86°; C5-C6-C7-C8 176°	0.070
5	N4-C5-C6-C7 89°; C5-C6-C7-C8 -169°	0.073